# Computed tautomers (isolated molecules, 298.15 K, ±0.3 kcal/mol)

tautomer A         tautomer B           ΔH (A to B) (kcal/mol)  ΔG (A to B) (kcal/mol)
O=CC=NO            O=CCN=O              18.6                    17.8
O=CC=NO            OC=C=NO              28.7                    28.1
O=CC=NO            O=NC=CO              13.5                    14.3
Oc1cc(Br)n[nH]1    O=C1CC(Br)=NN1       -2.6                    -2.8
Oc1cc(Br)n[nH]1    Oc1cc(Br)[nH]n1      -2.7                    -2.5
Oc1cc(Br)n[nH]1    O=c1cc(Br)[nH][nH]1  3.7                     4.2
Oc1cc(Br)n[nH]1    OC1=NN=C(Br)C1       10.7                    10.9
CC(=O)CS(=O)(=O)O  CC(O)=CS(=O)(=O)O    5.5                     5.3
CC(=O)CS(=O)(=O)O  C=C(O)CS(=O)(=O)O    11.8                    11.9
CC(=O)C(Br)CO      CC(O)=C(Br)CO        10.0                    9.9
CC(=O)C(Br)CO      C=C(O)C(Br)CO        12.0                    12.6